# Isomers, computed (gas phase, 298.15 K)

## C10H17N (±0.009 eV)

isomer	ΔH relative to the lowest isomer listed (eV)
C1CC[C@]23NCCC[C@H]2[C@@H]3C1	0.000
C1CC[C@@]23NCCC[C@@H]2[C@@H]3C1	1.352
C1CC[C@]23NCCC[C@@H]2[C@@H]3C1	1.473
C1CC[C@]23NCCC[C@@H]2[C@H]3C1	2.728

## C11H10F3NO2S (±0.012 eV)

isomer	ΔH relative to the lowest isomer listed (eV)
C[S@](=O)C[C@@](O)(C#N)c1ccc(C(F)(F)F)cc1	0.000
C[S@](=O)C[C@](O)(C#N)c1ccc(C(F)(F)F)cc1	0.020

## C10H16O4 (±0.01 eV)

isomer	ΔH relative to the lowest isomer listed (eV)
C=C[C@H](CC(=O)O)OC/C=C/COC	0.000
C=C[C@H](CC(=O)O)OC/C=C\COC	0.095

## C15H23N3O2 (±0.04 eV)

isomer	ΔH relative to the lowest isomer listed (eV)
O=C(Nc1ccc[nH]1)N[C@H]1COCC[C@@H]2CCCC[C@@H]21	0.000
CCO/C=C/[C@H]1CCC[C@@H](NC(=O)Nc2ccc[nH]2)C1	0.437
CCOc1nc(C(=O)[C@H]2C[C@@H]3CCCCC[C@@H]3N2)c[nH]1	0.473
NC[C@H]1C[C@H]2CCCC[C@@H]2C[C@@H]1C(=O)Nc1ccon1	0.629
CN(CC(=O)C1CCCCCC1)c1cncnc1CO	1.201
CO[C@H]1C[C@H]2CCCC[C@@]2(C(=O)CCc2cnn[nH]2)C1	1.362
C[C@H]([C@H]1CC[C@H]2NCNC[C@H]2O1)[C@@H]1CCc2ncoc21	1.391
CCOc1nnccc1N[C@]12CCCCC[C@H]1CCO2	1.419
NCc1occ(N)c1/C=C/[C@]12CCCC[C@@H]1COCN2	1.723
CC(C)(C)c1nncc(CC(=O)[C@H]2CCCOCC2)n1	1.752
CC[C@H]1C[C@H]2COCCC[C@H]2[C@@H]1[C@H](O)c1cnncn1	1.976
CC(C)CN[C@]1(C(=O)c2ccccn2)CCC[C@@H]1NO	2.150